Calculated geometry (isolated molecules, Å, at the energy minimum)

**CS(=O)(=O)c1nccc(C(=O)O)n1, C6H6N2O4S**

19
CS(=O)(=O)c1nccc(C(=O)O)n1 C6H6N2O4S
C -2.067 -2.288 0.929
S -0.558 -2.105 0.044
O 0.494 -2.732 0.782
O -0.782 -2.437 -1.329
C -0.247 -0.335 0.103
N -1.114 0.438 0.735
C -0.826 1.747 0.742
C 0.306 2.257 0.129
C 1.134 1.336 -0.499
C 2.395 1.773 -1.201
O 2.728 2.925 -1.245
O 3.086 0.781 -1.752
N 0.866 0.033 -0.519
H -2.262 -3.359 0.904
H -2.854 -1.739 0.423
H -1.934 -1.943 1.949
H -1.527 2.389 1.256
H 0.554 3.307 0.126
H 2.607 -0.047 -1.578

Rotational constants (GHz): 1.464, 0.463, 0.378

**C=CCOC/C=C\OC(F)(F)F, C7H9F3O2**

21
C=CCOC/C=C\OC(F)(F)F C7H9F3O2
C 0.596 -3.517 1.576
C 1.248 -2.578 0.896
C 0.604 -1.410 0.228
O -0.793 -1.446 0.414
C -1.444 -0.353 -0.206
C -1.203 0.929 0.531
C -0.609 2.002 0.029
O -0.165 2.004 -1.288
C 0.465 3.125 -1.687
F 1.551 3.380 -0.956
F 0.828 2.962 -2.942
F -0.320 4.200 -1.604
H 1.130 -4.334 2.039
H -0.478 -3.484 1.679
H 2.326 -2.622 0.799
H 1.022 -0.480 0.633
H 0.836 -1.420 -0.846
H -2.505 -0.596 -0.188
H -1.129 -0.261 -1.248
H -1.520 0.983 1.563
H -0.440 2.916 0.577

Rotational constants (GHz): 2.067, 0.357, 0.334

**CC#C/C=N/C(=O)CSC, C7H9NOS**

19
CC#C/C=N/C(=O)CSC C7H9NOS
C 4.753 0.642 0.109
C 3.317 0.502 -0.090
C 2.124 0.405 -0.249
C 0.728 0.201 -0.463
N -0.132 1.115 -0.232
C -1.477 0.820 -0.517
O -1.889 0.652 -1.642
C -2.359 0.745 0.701
S -2.278 -0.942 1.354
C -3.172 -1.806 0.049
H 4.978 0.750 1.168
H 5.281 -0.231 -0.268
H 5.125 1.523 -0.410
H 0.429 -0.781 -0.832
H -3.384 0.995 0.437
H -1.995 1.398 1.489
H -2.701 -1.651 -0.919
H -3.142 -2.863 0.304
H -4.207 -1.474 0.011

Rotational constants (GHz): 2.347, 0.455, 0.420